Bond dissociation enthalpies of CN(C)CNS(=O)(=O)c1cccc(N)c1 (computed, isolated molecules, 298.15 K, machine-learned potential, ±3 kJ/mol)

bond: radicals formed | bond dissociation enthalpy (kJ/mol)
C-N: [CH3] + C[N]CNS(=O)(=O)c1cccc(N)c1 | 337.0
C-N: C[N]C + [CH2]NS(=O)(=O)c1cccc(N)c1 | 325.0
C-N: [CH2]N(C)C + [NH]S(=O)(=O)c1cccc(N)c1 | 351.4
N-S: CN(C)C[NH] + Nc1cccc([S](=O)=O)c1 | 312.0
C-S: CN(C)CN[S](=O)=O + Nc1c[c]ccc1 | 357.3
C-N: CN(C)CNS(=O)(=O)c1c[c]ccc1 + [NH2] | 440.2
C-H: [CH2]N(C)CNS(=O)(=O)c1cccc(N)c1 + [H] | 397.3
C-H: CN(C)[CH]NS(=O)(=O)c1cccc(N)c1 + [H] | 383.2
N-H: CN(C)C[N]S(=O)(=O)c1cccc(N)c1 + [H] | 429.3
C-H: CN(C)CNS(=O)(=O)c1[c]ccc(N)c1 + [H] | 481.7
C-H: CN(C)CNS(=O)(=O)c1c[c]cc(N)c1 + [H] | 472.1
C-H: CN(C)CNS(=O)(=O)c1cc[c]c(N)c1 + [H] | 475.2
N-H: CN(C)CNS(=O)(=O)c1cccc([NH])c1 + [H] | 387.9
C-H: CN(C)CNS(=O)(=O)c1[c]c(N)ccc1 + [H] | 479.9